Calculated conformers of CS(=O)(=O)CN=[N+]=[N-] (gas phase, atoms numbered as in the SMILES, hydrogens last, machine-learned potential, ±0.1 kcal/mol)

conformer	shape	relative energy (kcal/mol)
1	C1-S2-C5-N6 -61°; S2-C5-N6-N7 -76°	0.00
2	C1-S2-C5-N6 59°; S2-C5-N6-N7 -91°	2.71
3	C1-S2-C5-N6 -172°; S2-C5-N6-N7 76°	3.25
4	C1-S2-C5-N6 -180°; S2-C5-N6-N7 -180°	6.81